## Vibrations, calculated (gas phase, harmonic)

### O=C(O)N(Cl)CCO, C3H6ClNO3

Frequencies (harmonic, cm-1): 22, 97, 103, 163, 249, 277, 384, 440, 486, 498, 543, 562, 698, 772, 861, 959, 1017, 1120, 1136, 1144, 1244, 1269, 1314, 1381, 1398, 1461, 1472, 1502, 1521, 1757, 3007, 3071, 3084, 3138, 3749, 3805
Zero-point energy: 273 kJ/mol
Entropy at 298.15 K (vibrations below 60 cm^-1 counted as 60): 386.7 J/(mol K)
Rotational constants (GHz): 2.182, 1.495, 0.991

### O=C(O)N(Cl)Oc1ccccc1, C7H6ClNO3

Frequencies (harmonic, cm-1): 34, 39, 73, 126, 200, 220, 318, 358, 403, 416, 446, 510, 552, 589, 619, 653, 700, 712, 763, 773, 837, 842, 911, 966, 982, 1001, 1018, 1044, 1083, 1102, 1171, 1181, 1192, 1235, 1333, 1351, 1416, 1494, 1526, 1644, 1653, 1839, 3188, 3196, 3208, 3215, 3230, 3796
Zero-point energy: 330 kJ/mol
Entropy at 298.15 K (vibrations below 60 cm^-1 counted as 60): 430.2 J/(mol K)
Rotational constants (GHz): 1.731, 0.483, 0.433

### O=C(O)N(F)Cl, CHClFNO2

Frequencies (harmonic, cm-1): 76, 242, 322, 383, 466, 550, 578, 691, 787, 943, 1021, 1191, 1413, 1852, 3790
Zero-point energy: 86 kJ/mol
Entropy at 298.15 K (vibrations below 60 cm^-1 counted as 60): 326.1 J/(mol K)
Rotational constants (GHz): 4.760, 2.581, 1.717

### O=C(O)N(F)[N+](=O)[O-], CHFN2O4

Frequencies (harmonic, cm-1): 80, 96, 287, 317, 367, 425, 470, 609, 642, 712, 723, 790, 829, 906, 1136, 1196, 1337, 1413, 1699, 1930, 3597
Zero-point energy: 117 kJ/mol
Entropy at 298.15 K (vibrations below 60 cm^-1 counted as 60): 348.6 J/(mol K)
Rotational constants (GHz): 3.380, 2.060, 1.356

### O=C(O)N(O)B(O)O, CH4BNO5

Frequencies (harmonic, cm-1): 73, 121, 194, 213, 245, 351, 382, 432, 514, 566, 622, 654, 657, 754, 758, 787, 1010, 1078, 1098, 1177, 1248, 1400, 1438, 1480, 1506, 1810, 3652, 3723, 3784, 3882
Zero-point energy: 213 kJ/mol
Entropy at 298.15 K (vibrations below 60 cm^-1 counted as 60): 368.4 J/(mol K)
Rotational constants (GHz): 3.344, 1.781, 1.165